Isomers, computed (isolated molecules, 298.15 K, ±1.8 kJ/mol):

**C9H11BN6O4S**

isomer,enthalpy above the lowest of these (kJ/mol)
C/C(=N\c1[nH]nnc1[C@@H](O)C(N)=O)c1cc(B(O)O)ns1,0
C/C(=N/c1[nH]nnc1[C@@H](O)C(N)=O)c1cc(B(O)O)ns1,6

**C9H9N3**

isomer,enthalpy above the lowest of these (kJ/mol)
CNc1cncc2cccnc12,0
CNc1nncc2ccccc12,64
N#CN1C[C@@H]1c1ccc(N)cc1,143
Cc1ccc(/C=C/N=[N+]=[N-])cc1,192